Electron affinities of radicals (calculated, isolated molecules, 298.15 K, ±2 kJ/mol):

radical	anion	electron affinity (kJ/mol)
C#CCC([NH])COC	C#CCC([NH-])COC	113.9
[O]Cc1c[nH]nn1	[O-]Cc1c[nH]nn1	211.8
[O]CCOC(=O)NCS	O=C(NCS)OCC[O-]	213.2
N#C[C](N)C(=O)NCO	N#C[C-](N)C(=O)NCO	233.5
CSCN=C[CH]C#N	CSCN=C[CH-]C#N	246.8
O=C(NC[S])OCCO	O=C(NC[S-])OCCO	249.8
N#CC([NH])C(=O)NCO	N#CC([NH-])C(=O)NCO	256.6
OC(C[S])CBr	OC(C[S-])CBr	263.5
CC(=O)N([S])C(=O)O	CC(=O)N([S-])C(=O)O	284.4
[C]#CCC(N)COC	[C-]#CCC(N)COC	299.4
N#CC(N)C(=O)NC[O]	N#CC(N)C(=O)NC[O-]	309.0
O=C([N]CS)OCCO	O=C([N-]CS)OCCO	328.2
OCC1=C[N]N=N1	OCc1c[n-]nn1	348.3
N#CC(N)C(=O)[N]CO	N#CC(N)C(=O)[N-]CO	357.6